## Tautomeric equilibria, calculated (isolated molecules, 298.15 K, from a machine-learned potential, ±1.9 kJ/mol)

tautomer A	tautomer B	ΔH (A to B) (kJ/mol)	ΔG (A to B) (kJ/mol)	B at equilibrium (%)
C=C(O)CC1C=COC=C1	CC(=O)CC1C=COC=C1	-49	-52	>99